# Geometry, computed (isolated molecules, Å, at the energy minimum)

18
C6H9NO2
H 1.92 -1.25 -1.18
C 2.69 1.26 -0.95
H 2.96 2.09 -0.31
O -0.59 -2.10 -1.04
C -0.10 -1.11 -0.54
C -2.69 0.17 1.53
H -4.04 1.90 2.07
C -3.40 1.09 1.82
C 1.14 -0.48 -1.13
H 2.46 1.63 -1.95
H -2.28 -1.64 0.52
O 1.57 0.63 -0.38
H 0.90 -0.18 -2.16
N -0.59 -0.48 0.55
H -0.11 0.34 0.88
H -1.56 -1.50 2.11
H 3.53 0.56 -1.03
C -1.80 -0.94 1.20

Structure: C#CCNC(=O)COC

24
C9H11NO3
O 2.04 2.84 0.11
H -0.35 1.26 -1.18
O -0.77 -4.11 -0.04
H -2.58 -0.98 1.59
C 1.18 2.53 -0.70
H -1.75 1.27 1.40
N 0.25 1.57 -0.44
H 2.19 -0.26 0.32
H 0.78 1.42 1.52
C -1.55 -0.81 1.31
H 1.98 3.06 -2.59
C -0.71 -2.02 1.07
H -0.70 -2.65 1.96
C 1.16 -0.45 0.58
C -1.31 -2.88 -0.03
C -1.09 0.43 1.20
H 1.37 -2.53 0.54
C 0.71 -1.69 0.70
C 1.05 3.21 -2.04
O -2.15 -2.53 -0.82
H -1.18 -4.58 -0.78
H 0.94 4.28 -1.87
H 0.21 2.85 -2.62
C 0.30 0.77 0.78

Structure: CC(=O)N[C@@H]1C=C[C@H](C(=O)O)C=C1

18
C4H11NO2
C -0.89 -0.91 0.82
H -1.85 0.76 1.49
H -1.60 0.28 -1.05
O 0.43 0.94 0.43
C 1.18 -1.13 -0.59
H -1.20 -1.89 0.44
H 1.82 -1.30 0.27
H 2.22 1.41 -0.54
H 0.82 -2.09 -0.96
N -2.08 -0.08 0.97
H 0.73 1.98 -1.34
H -0.33 -1.06 1.75
C 1.21 1.81 -0.37
H 1.76 -0.67 -1.39
O -0.72 0.02 -1.37
H 1.29 2.75 0.17
C 0.01 -0.26 -0.21
H -2.81 -0.57 1.48

Structure: CO[C@](C)(O)CN

42
C13H19F3N4OS2
C 0.02 0.33 -2.96
S -0.71 2.94 -2.30
H 0.94 -2.00 5.12
F -1.99 -2.52 -2.25
H 1.70 -0.41 5.07
H -2.56 3.55 -1.01
H 0.26 -2.24 -1.72
C 1.74 -1.42 4.67
H 1.10 0.52 -2.95
H -2.02 1.38 -0.06
H -1.71 1.37 -3.75
S 0.65 -1.77 0.53
N 3.06 1.33 0.75
N 2.24 0.37 0.29
N 3.35 1.41 2.01
C 0.59 -1.33 -1.22
H 1.60 -1.11 -1.53
C -2.63 0.81 -0.77
F -2.61 -0.83 -3.41
H -4.07 1.71 -1.92
H -3.50 0.45 -0.23
O 1.39 -1.39 3.28
H -0.16 1.93 -4.38
H -0.02 0.68 -0.87
H -1.76 -1.03 -0.27
H 3.15 0.68 3.92
H -3.01 3.52 -2.73
C -2.55 -1.30 -2.16
C -0.67 1.58 -3.49
C 3.08 -2.08 4.89
C -1.80 -0.42 -1.18
C 1.98 -0.47 2.50
N -3.07 1.66 -1.87
H 3.89 -1.54 4.40
C 2.84 0.54 2.89
C -2.49 2.98 -1.94
C 1.71 -0.51 1.13
C -0.33 -0.13 -1.54
H 3.30 -2.12 5.96
H 3.07 -3.10 4.51
F -3.82 -1.49 -1.76
H -0.14 -0.49 -3.67

Structure: CCOc1cnnnc1SC[C@H]1CCSCNC[C@H]1C(F)(F)F

39
C16H20N2S
H 3.44 -2.16 -1.18
N -0.21 2.01 -1.13
H 3.39 -1.73 3.35
C -1.15 1.07 -0.96
H -0.27 1.46 2.87
N -1.07 0.28 0.15
C -2.27 1.74 -2.99
H 2.20 -2.77 2.57
H 0.62 1.24 0.75
C -2.21 0.90 -1.88
H 2.46 0.01 -0.44
H -1.75 -1.38 1.20
C 0.08 0.34 1.04
C -3.34 1.60 -3.93
H 0.39 -1.37 3.60
C 2.81 -2.11 -0.29
C 1.05 -0.84 0.93
S 3.97 -2.07 1.10
H -1.91 -1.53 -0.55
C 1.88 -0.68 2.20
H 2.50 0.22 2.09
H 1.22 -0.99 -1.21
C -1.30 2.73 -3.16
C -0.27 0.43 2.54
H -1.32 3.40 -4.00
C -4.24 1.49 -4.73
C -0.30 2.81 -2.20
H -1.27 0.04 2.73
C 1.88 -0.91 -0.33
H -2.96 0.14 -1.76
H -5.03 1.39 -5.42
H 2.23 -3.04 -0.24
C 2.79 -1.86 2.45
C -1.98 -0.83 0.29
H 1.21 0.08 4.15
H 0.48 3.55 -2.29
H -3.02 -0.49 0.37
H 0.48 -1.77 1.03
C 0.81 -0.41 3.27

Structure: C#Cc1ccnc(N(C)[C@H]2CC[C@H]3CSCC[C@@H]32)c1

39
C16H20N2S
H 1.86 1.64 2.92
H -2.46 -4.53 4.04
C -1.87 -0.34 -0.10
H -1.10 2.11 -1.13
H 2.12 1.08 -3.23
C -3.97 0.12 0.74
H 2.93 0.45 2.19
H 3.74 2.48 -1.14
H 0.23 1.37 1.07
C 2.04 1.13 -1.04
C 2.19 0.40 -2.38
H -0.84 -2.03 0.84
H 0.24 -1.66 -0.67
H 2.24 -0.68 0.06
H -4.83 0.76 0.69
N -2.98 0.42 -0.10
H -0.36 1.31 -2.53
C 0.40 -0.64 -1.00
H 0.57 -0.18 1.84
C 3.31 1.73 -0.47
C 1.08 -0.68 -2.39
H -2.10 1.19 -2.26
C 1.45 0.06 -0.12
C -2.65 -2.81 2.58
H -4.76 -1.13 2.30
H 0.35 -0.53 -3.19
H 3.17 -0.07 -2.43
C 1.00 0.61 1.22
N -0.91 -0.00 -1.02
C -1.13 1.22 -1.77
H 4.07 0.95 -0.32
C -2.55 -3.73 3.35
S 2.99 2.58 1.09
C 2.18 1.22 1.97
C -1.74 -1.43 0.79
C -2.78 -1.72 1.66
H 1.51 -1.67 -2.54
H 1.31 1.94 -1.14
C -3.94 -0.93 1.63

Structure: C#Cc1ccnc(N(C)[C@H]2CC[C@@H]3CSCC[C@H]32)c1